Computed conformers (gas phase, atoms numbered as in the SMILES, hydrogens last, ±0.4 kJ/mol)

CN(CBr)C(=O)CCN:

conformer: shape, energy above the lowest (kJ/mol)
1: C1-N2-C3-Br4 -77°; C1-N2-C5-O6 -10°; N2-C5-C7-C8 177°; C5-C7-C8-N9 -68°; C7-C8-N9-H19 -169°, 0.0
2: C1-N2-C3-Br4 -71°; C1-N2-C5-O6 168°; N2-C5-C7-C8 -177°; C5-C7-C8-N9 67°; C7-C8-N9-H19 169°, 2.8
3: C1-N2-C3-Br4 77°; C1-N2-C5-O6 9°; N2-C5-C7-C8 178°; C5-C7-C8-N9 -66°; C7-C8-N9-H19 60°, 3.7
4: C1-N2-C3-Br4 -76°; C1-N2-C5-O6 -10°; N2-C5-C7-C8 179°; C5-C7-C8-N9 -177°; C7-C8-N9-H19 -70°, 7.4
5: C1-N2-C3-Br4 77°; C1-N2-C5-O6 10°; N2-C5-C7-C8 -180°; C5-C7-C8-N9 -179°; C7-C8-N9-H19 -59°, 10.3

CN(CBr)C(=O)CCO:

1: C1-N2-C3-Br4 77°; C1-N2-C5-O6 9°; N2-C5-C7-C8 178°; C5-C7-C8-O9 63°; C7-C8-O9-H19 -66°; hydrogen bond O9-H···O6 2.12 Å, 0.0
2: C1-N2-C3-Br4 71°; C1-N2-C5-O6 -167°; N2-C5-C7-C8 176°; C5-C7-C8-O9 64°; C7-C8-O9-H19 -66°; hydrogen bond O9-H···O6 2.12 Å, 3.4
3: C1-N2-C3-Br4 82°; C1-N2-C5-O6 11°; N2-C5-C7-C8 -98°; C5-C7-C8-O9 69°; C7-C8-O9-H19 -174°, 11.3
4: C1-N2-C3-Br4 76°; C1-N2-C5-O6 9°; N2-C5-C7-C8 -178°; C5-C7-C8-O9 179°; C7-C8-O9-H19 179°, 12.7
5: C1-N2-C3-Br4 70°; C1-N2-C5-O6 -168°; N2-C5-C7-C8 179°; C5-C7-C8-O9 180°; C7-C8-O9-H19 -179°, 14.9

CN(CBr)C(=O)CCc1ccccc1:

1: C1-N2-C3-Br4 84°; C1-N2-C5-O6 10°; N2-C5-C7-C8 -103°; C5-C7-C8-C9 68°; C7-C8-C9-C10 88°, 0.0
2: C1-N2-C3-Br4 -71°; C1-N2-C5-O6 166°; N2-C5-C7-C8 115°; C5-C7-C8-C9 -69°; C7-C8-C9-C10 87°, 1.8
3: C1-N2-C3-Br4 -76°; C1-N2-C5-O6 -9°; N2-C5-C7-C8 178°; C5-C7-C8-C9 -179°; C7-C8-C9-C10 91°, 3.2
4: C1-N2-C3-Br4 76°; C1-N2-C5-O6 9°; N2-C5-C7-C8 -169°; C5-C7-C8-C9 79°; C7-C8-C9-C10 86°, 3.5
5: C1-N2-C3-Br4 78°; C1-N2-C5-O6 11°; N2-C5-C7-C8 167°; C5-C7-C8-C9 -75°; C7-C8-C9-C10 99°, 4.0

CN(CBr)C(=O)CO:

1: C1-N2-C3-Br4 -75°; C1-N2-C5-O6 -9°; N2-C5-C7-O8 178°; C5-C7-O8-H16 1°; hydrogen bond O8-H···O6 1.97 Å, 0.0
2: C1-N2-C3-Br4 -77°; C1-N2-C5-O6 -8°; N2-C5-C7-O8 58°; C5-C7-O8-H16 68°, 13.5
3: C1-N2-C3-Br4 71°; C1-N2-C5-O6 -167°; N2-C5-C7-O8 59°; C5-C7-O8-H16 67°, 17.7
4: C1-N2-C3-Br4 73°; C1-N2-C5-O6 -170°; N2-C5-C7-O8 -65°; C5-C7-O8-H16 -66°, 17.8